A distorted molecule, calculated positions (nm), displacements from the relaxed shape (nm), forces (kJ/mol/nm, ±9) and work on the way back, half of force times distance (kJ/mol). Atoms in the order of the SMILES, hydrogens last

## C=C[C@H](OC/C=C\C1CC1)[N+](=O)[O-]

atom x y z dx dy dz Fx Fy Fz work
C1 -0.2126 -0.1472 -0.3108 0.0043 0.0066 -0.0151 1390 8689 18754 109.9
C2 -0.0973 -0.0881 -0.2684 0.0027 0.0122 -0.0063 -847 -2768 -5210 1.6
C3 -0.0826 -0.0303 -0.1434 -0.0059 0.0013 -0.0122 3375 1409 5208 40.8
O4 -0.1799 -0.0240 -0.0534 0.0115 -0.0022 0.0051 -2422 -1584 -2874 19.5
C5 -0.1673 -0.0029 0.0825 0.0069 -0.0238 0.0041 -3511 10267 -3710 141.9
C6 -0.0894 -0.0788 0.1567 -0.0018 -0.0066 -0.0001 1287 152 332 1.7
C7 0.0303 -0.0532 0.1882 -0.0108 -0.0035 0.0018 1116 8313 -5240 25.3
C8 0.1125 0.0665 0.1529 -0.0085 -0.0014 0.0042 680 276 -873 4.9
C9 0.2665 0.0462 0.1156 0.0059 0.0022 0.0205 1704 -6953 -15209 158.5
C10 0.2484 0.0874 0.2291 0.0060 -0.0155 -0.0021 -4135 13001 7624 121.2
N11 -0.0178 0.1095 -0.1543 0.0016 0.0008 0.0107 -3489 -1001 -1394 10.6
O12 0.0762 0.1152 -0.2200 -0.0179 0.0067 -0.0098 6780 -1021 -3031 49.2
O13 -0.0790 0.2061 -0.1315 0.0091 -0.0007 0.0134 -3434 3491 2728 -1.4
H14 -0.3167 -0.1556 -0.2138 -0.0152 -0.0063 0.0150 3249 516 -3189 50.2
H15 -0.2290 -0.1873 -0.3826 0.0001 0.0157 0.0083 -3048 -8323 -14923 127.4
H16 0.0023 -0.1008 -0.3318 0.0165 0.0029 -0.0040 -2299 641 1281 20.6
H17 0.0084 -0.0692 -0.1005 0.0021 0.0072 -0.0243 431 -1181 506 9.9
H18 -0.1365 0.1226 0.0880 -0.0003 -0.0002 0.0091 -33 -3032 119 -0.8
H19 -0.2713 0.0248 0.0988 0.0042 0.0024 -0.0188 -219 -1243 1251 13.7
H20 -0.1279 -0.1592 0.1889 0.0047 0.0065 0.0011 -2565 -5887 2501 23.8
H21 0.0697 -0.1073 0.2487 -0.0251 0.0189 0.0071 4945 -6531 6660 100.1
H22 0.0721 0.1593 0.0993 0.0038 0.0079 -0.0056 501 -1720 1071 8.8
H23 0.3092 -0.0579 0.0909 0.0156 0.0007 0.0024 -965 1290 692 6.2
H24 0.2914 0.1054 0.0309 -0.0020 -0.0025 0.0162 260 641 -373 4.1
H25 0.2572 0.0167 0.2918 -0.0061 -0.0235 -0.0247 917 -3475 5950 35.4
H26 0.2564 0.2184 0.2314 -0.0079 0.0108 -0.0133 331 -3970 1349 31.7

Sum of the work: 1115.1 kJ/mol. Energy above the relaxed shape: 1066.7 kJ/mol